## Vibrations (computed, gas phase, harmonic)

### CO[C@H]1NC[C@H](C(=O)O[C@@H]2CCCCN2C)N1, C11H21N3O3

Frequencies (harmonic, cm-1): 21, 34, 55, 68, 77, 108, 123, 135, 172, 196, 209, 232, 248, 298, 315, 327, 359, 388, 427, 440, 461, 480, 492, 509, 547, 598, 672, 728, 738, 787, 831, 850, 867, 873, 904, 924, 954, 965, 986, 1004, 1027, 1043, 1056, 1073, 1085, 1091, 1118, 1120, 1137, 1149, 1169, 1180, 1183, 1186, 1187, 1224, 1243, 1254, 1258, 1290, 1291, 1300, 1331, 1352, 1356, 1368, 1370, 1380, 1390, 1392, 1400, 1413, 1426, 1436, 1459, 1466, 1484, 1486, 1492, 1497, 1504, 1505, 1512, 1515, 1517, 1518, 1795, 2910, 2951, 2966, 2976, 2999, 3030, 3035, 3043, 3051, 3056, 3057, 3082, 3089, 3096, 3096, 3113, 3130, 3144, 3150, 3575, 3590
Zero-point energy: 209.5 kcal/mol
Entropy at 298.15 K (vibrations below 60 cm^-1 counted as 60): 553.3 J/(mol K)
Rotational constants (GHz): 1.250, 0.198, 0.181

### CO[C@H]1NC[C@H](C(C)(C)C)[C@@H](C(F)F)N1, C10H20F2N2O

Frequencies (harmonic, cm-1): 49, 74, 79, 99, 125, 148, 166, 191, 218, 226, 254, 256, 288, 297, 314, 320, 361, 382, 408, 418, 458, 471, 488, 508, 559, 567, 627, 672, 714, 775, 840, 944, 952, 955, 961, 966, 981, 984, 1007, 1039, 1050, 1091, 1097, 1111, 1119, 1144, 1151, 1169, 1184, 1209, 1220, 1231, 1260, 1264, 1286, 1303, 1311, 1342, 1379, 1384, 1398, 1402, 1407, 1409, 1431, 1436, 1440, 1473, 1479, 1486, 1488, 1491, 1502, 1509, 1511, 1514, 1518, 1523, 1526, 2940, 2997, 3003, 3024, 3029, 3031, 3036, 3058, 3077, 3098, 3102, 3104, 3107, 3110, 3113, 3118, 3143, 3153, 3581, 3587
Zero-point energy: 192.7 kcal/mol
Entropy at 298.15 K (vibrations below 60 cm^-1 counted as 60): 521.6 J/(mol K)
Rotational constants (GHz): 0.915, 0.447, 0.359

### CO[C@H]1NC[C@H](C(C)C)[C@H]1[C@H](C)[C@H]1CC[C@H](P(C)C)NC1, C17H35N2OP

Frequencies (harmonic, cm-1): 23, 28, 53, 59, 68, 77, 81, 100, 120, 144, 158, 166, 177, 192, 202, 208, 219, 229, 233, 249, 258, 261, 263, 277, 298, 314, 331, 350, 355, 381, 404, 434, 462, 475, 486, 513, 537, 547, 573, 635, 669, 685, 726, 743, 805, 807, 824, 828, 835, 873, 878, 890, 911, 913, 921, 926, 932, 966, 969, 972, 981, 1004, 1010, 1012, 1025, 1050, 1065, 1084, 1095, 1112, 1126, 1132, 1136, 1143, 1149, 1170, 1176, 1183, 1184, 1203, 1210, 1222, 1231, 1240, 1264, 1271, 1274, 1306, 1308, 1320, 1322, 1332, 1334, 1347, 1352, 1356, 1366, 1373, 1375, 1378, 1382, 1391, 1395, 1404, 1408, 1410, 1421, 1424, 1453, 1464, 1470, 1471, 1474, 1484, 1485, 1486, 1494, 1494, 1496, 1502, 1504, 1505, 1513, 1517, 1526, 1527, 1533, 2983, 2989, 2992, 2994, 3000, 3004, 3009, 3017, 3018, 3025, 3026, 3028, 3033, 3034, 3037, 3041, 3052, 3071, 3078, 3079, 3084, 3086, 3101, 3105, 3108, 3111, 3111, 3112, 3120, 3122, 3128, 3140, 3148, 3496, 3599
Zero-point energy: 320.1 kcal/mol
Entropy at 298.15 K (vibrations below 60 cm^-1 counted as 60): 689.9 J/(mol K)
Rotational constants (GHz): 0.475, 0.132, 0.120

### CO[C@H]1NC[C@](C)(Cl)[C@@](Cl)(CN)O1, C7H14Cl2N2O2

Frequencies (harmonic, cm-1): 64, 88, 107, 135, 160, 178, 180, 205, 248, 257, 278, 283, 308, 344, 348, 372, 393, 430, 444, 511, 545, 565, 611, 645, 746, 829, 856, 894, 912, 930, 957, 992, 1033, 1056, 1076, 1125, 1130, 1161, 1170, 1186, 1188, 1223, 1240, 1250, 1277, 1328, 1366, 1386, 1389, 1405, 1411, 1418, 1476, 1482, 1492, 1500, 1501, 1515, 1517, 1523, 1674, 3030, 3044, 3052, 3072, 3076, 3107, 3128, 3130, 3132, 3150, 3163, 3509, 3534, 3594
Zero-point energy: 140.1 kcal/mol
Entropy at 298.15 K (vibrations below 60 cm^-1 counted as 60): 485.8 J/(mol K)
Rotational constants (GHz): 0.848, 0.534, 0.435